## Computed bond lengths and angles of CC(C)(C)n1cnc(S[C@H]2O[C@@H]([N+](=O)[O-])NC[C@]2(O)S(C)(=O)=O)n1 (isolated molecules, atoms numbered as in the SMILES, hydrogens last)

bond: length (Å)
- C1-C2: 1.525
- C2-C3: 1.521
- C2-C4: 1.524
- C2-N5: 1.476
- N5:C6: 1.342
- C6:N7: 1.324
- N7:C8: 1.352
- C8-S9: 1.749
- S9-C10: 1.815
- C10-O11: 1.416
- O11-C12: 1.414
- C12-N13: 1.507
- N13=O14: 1.216
- N13-O15: 1.220
- C12-N16: 1.414
- N16-C17: 1.458
- C17-C18: 1.540
- C18-O19: 1.390
- C18-S20: 1.833
- S20-C21: 1.763
- S20=O22: 1.434
- S20=O23: 1.439
- C8:N24: 1.323
- N24:N5: 1.351
- C18-C10: 1.543

angle: value (degrees)
- C1-C2-C3: 110.7
- C1-C2-C4: 111.0
- C1-C2-N5: 107.9
- C3-C2-C4: 110.6
- C3-C2-N5: 108.4
- C4-C2-N5: 108.2
- C2-N5-C6: 131.4
- C2-N5-N24: 120.0
- C6-N5-N24: 108.5
- N5-C6-N7: 111.3
- C6-N7-C8: 102.2
- N7-C8-S9: 121.8
- N7-C8-N24: 114.6
- S9-C8-N24: 123.6